Reaction energies (calculated, gas phase, 298.15 K, from a machine-learned potential, ±0.8 kcal/mol):

reaction: type, reaction enthalpy (kcal/mol)
CCC(=O)NCC(F)(F)F + CCCc1ccccc1 -> CC(CCc1ccccc1)C(=O)NCC(F)(F)F + C (methane): reverse of the exchange of groups with methane, -6.1
CCC(C(=O)O)C(F)(F)F + NCBr -> CCC(C(=O)NCBr)C(F)(F)F + O (water): reverse of the hydrolysis of the C(=O)-N bond, -3.5
CC(C)CN + CCC(C(=O)O)C(C)C -> CCC(C(=O)NCC(C)C)C(C)C + O (water): reverse of the hydrolysis of the C(=O)-N bond, -7.4